# Computed conformers (gas phase, atoms numbered as in the SMILES, hydrogens last, from a machine-learned potential, ±0.004 eV)

## OCC[C@@H]1O[C@@H](CO)CS1

{"conformer": "1", "shape": "H11-O1-C2-C3 54°; O1-C2-C3-C4 -76°; C2-C3-C4-O5 50°; O5-C6-C7-O8 -55°; C6-C7-O8-H20 45°; hydrogen bond O1-H···O5 2.05 Å", "delta_e_ev": 0.000}
{"conformer": "2", "shape": "H11-O1-C2-C3 -55°; O1-C2-C3-C4 80°; C2-C3-C4-O5 58°; O5-C6-C7-O8 59°; C6-C7-O8-H20 -56°", "delta_e_ev": 0.021}
{"conformer": "3", "shape": "H11-O1-C2-C3 -175°; O1-C2-C3-C4 60°; C2-C3-C4-O5 -178°; O5-C6-C7-O8 -63°; C6-C7-O8-H20 55°", "delta_e_ev": 0.031}
{"conformer": "4", "shape": "H11-O1-C2-C3 84°; O1-C2-C3-C4 -61°; C2-C3-C4-O5 -58°; O5-C6-C7-O8 58°; C6-C7-O8-H20 -53°", "delta_e_ev": 0.051}
{"conformer": "5", "shape": "H11-O1-C2-C3 -48°; O1-C2-C3-C4 73°; C2-C3-C4-O5 -62°; O5-C6-C7-O8 62°; C6-C7-O8-H20 43°; hydrogen bond O1-H···O5 2.04 Å", "delta_e_ev": 0.053}

## Sc1cccc(CCl)c1

{"conformer": "1", "shape": "H10-S1-C2-C3 -177°; C5-C6-C7-Cl8 89°", "delta_e_ev": 0.000}
{"conformer": "2", "shape": "H10-S1-C2-C3 1°; C5-C6-C7-Cl8 90°", "delta_e_ev": 0.001}

## O=C[C@@H]1CC[C@@H](Br)[C@@H](Cl)C1

{"conformer": "1", "shape": "O1-C2-C3-C4 120°; C2 on C3 equatorial; Br7 on C6 equatorial; Cl9 on C8 axial", "delta_e_ev": 0.000}
{"conformer": "2", "shape": "O1-C2-C3-C4 123°; C2 on C3 axial; Br7 on C6 axial; Cl9 on C8 equatorial", "delta_e_ev": 0.001}
{"conformer": "3", "shape": "O1-C2-C3-C4 -120°; C2 on C3 equatorial; Br7 on C6 equatorial; Cl9 on C8 axial", "delta_e_ev": 0.061}
{"conformer": "4", "shape": "O1-C2-C3-C4 117°", "delta_e_ev": 0.239}
{"conformer": "5", "shape": "O1-C2-C3-C4 115°", "delta_e_ev": 0.270}